## Enthalpies of homolysis of CC(=O)C1CN(O)CCO1, computed (gas phase, 298.15 K, some bonds left out, ±0.5 kcal/mol)

bond	radicals formed	enthalpy of homolysis (kcal/mol)
C-H	CC(=O)C1CN(O)C[CH]O1 + [H] (hydrogen atom)	98.7
C-H	CC(=O)C1[CH]N(O)CCO1 + [H] (hydrogen atom)	98.2
C-H	CC(=O)C1CN(O)[CH]CO1 + [H] (hydrogen atom)	96.3
C-H	[CH2]C(=O)C1CN(O)CCO1 + [H] (hydrogen atom)	95.6
C-C	[CH3] (methyl radical) + O=[C]C1CN(O)CCO1	86.0
C-C	C[C]=O (acetyl radical) + ON1C[CH]OCC1	80.7
O-H	CC(=O)C1CN([O])CCO1 + [H] (hydrogen atom)	76.2
N-O	CC(=O)C1C[N]CCO1 + [OH] (hydroxyl radical)	63.1